## Conformers (computed, gas phase, atoms numbered as in the SMILES, hydrogens last, from a machine-learned potential, ±0.004 eV)

### Cc1cccc(C(=O)CS(C)(=O)=O)c1

| conformer | shape | energy above the lowest (eV) |
| --- | --- | --- |
| 1 | C5-C6-C7-O8 -14°; C6-C7-C9-S10 97°; C7-C9-S10-C11 62° | 0.000 |
| 2 | C5-C6-C7-O8 -13°; C6-C7-C9-S10 96°; C7-C9-S10-C11 62° | 0.001 |
| 3 | C5-C6-C7-O8 -13°; C6-C7-C9-S10 97°; C7-C9-S10-C11 64° | 0.001 |
| 4 | C5-C6-C7-O8 -163°; C6-C7-C9-S10 -97°; C7-C9-S10-C11 -61° | 0.004 |
| 5 | C5-C6-C7-O8 166°; C6-C7-C9-S10 97°; C7-C9-S10-C11 65° | 0.005 |

### N#CCC(=O)c1cccc(C#N)c1

| conformer | shape | energy above the lowest (eV) |
| --- | --- | --- |
| 1 | C2-C3-C4-O5 -121°; C3-C4-C6-C7 5° | 0.000 |
| 2 | C2-C3-C4-O5 121°; C3-C4-C6-C7 173° | 0.004 |
| 3 | C2-C3-C4-O5 -1°; C3-C4-C6-C7 -179° | 0.024 |
| 4 | C2-C3-C4-O5 0°; C3-C4-C6-C7 0° | 0.041 |

### N#CCC(=O)c1cccc(CO)c1

| conformer | shape | energy above the lowest (eV) |
| --- | --- | --- |
| 1 | C2-C3-C4-O5 -122°; C3-C4-C6-C7 -173°; C9-C10-C11-O12 160°; C10-C11-O12-H21 -63° | 0.000 |
| 2 | C2-C3-C4-O5 118°; C3-C4-C6-C7 174°; C9-C10-C11-O12 164°; C10-C11-O12-H21 169° | 0.035 |
| 3 | C2-C3-C4-O5 -2°; C3-C4-C6-C7 -179°; C9-C10-C11-O12 -142°; C10-C11-O12-H21 64° | 0.047 |
| 4 | C2-C3-C4-O5 117°; C3-C4-C6-C7 -2°; C9-C10-C11-O12 16°; C10-C11-O12-H21 -176° | 0.047 |
| 5 | C2-C3-C4-O5 1°; C3-C4-C6-C7 179°; C9-C10-C11-O12 174°; C10-C11-O12-H21 178° | 0.050 |

### N#Cc1cccc(C(=O)CBr)c1

| conformer | shape | energy above the lowest (eV) |
| --- | --- | --- |
| 1 | C6-C7-C8-O9 1°; C7-C8-C10-Br11 74° | 0.000 |
| 2 | C6-C7-C8-O9 179°; C7-C8-C10-Br11 -74° | 0.009 |
| 3 | C6-C7-C8-O9 -1°; C7-C8-C10-Br11 180° | 0.070 |
| 4 | C6-C7-C8-O9 178°; C7-C8-C10-Br11 180° | 0.084 |

### N#Cc1cccc(C(=O)CCc2ccccc2)c1

| conformer | shape | energy above the lowest (eV) |
| --- | --- | --- |
| 1 | C6-C7-C8-O9 -7°; C7-C8-C10-C11 99°; C8-C10-C11-C12 -66°; C10-C11-C12-C13 -83° | 0.000 |
| 2 | C6-C7-C8-O9 -14°; C7-C8-C10-C11 103°; C8-C10-C11-C12 -67°; C10-C11-C12-C13 92° | 0.001 |
| 3 | C6-C7-C8-O9 161°; C7-C8-C10-C11 108°; C8-C10-C11-C12 -67°; C10-C11-C12-C13 92° | 0.037 |
| 4 | C6-C7-C8-O9 0°; C7-C8-C10-C11 180°; C8-C10-C11-C12 -180°; C10-C11-C12-C13 89° | 0.043 |

### N#Cc1cccc(C(=O)CCl)c1

| conformer | shape | energy above the lowest (eV) |
| --- | --- | --- |
| 1 | C6-C7-C8-O9 6°; C7-C8-C10-Cl11 67° | 0.000 |
| 2 | C6-C7-C8-O9 -176°; C7-C8-C10-Cl11 69° | 0.008 |
| 3 | C6-C7-C8-O9 0°; C7-C8-C10-Cl11 180° | 0.043 |
| 4 | C6-C7-C8-O9 -180°; C7-C8-C10-Cl11 -180° | 0.057 |